Computed bond strengths of FC(F)(F)C1CCCN1 (gas phase, 298.15 K, from a machine-learned potential, ±0.5 kcal/mol)

bond: radicals formed; bond dissociation enthalpy (kcal/mol)
C-F: fluorine atom ([F]) + F[C](F)C1CCCN1; 127.7
C-H: FC(F)(F)C1[CH]CCN1 + hydrogen atom ([H]); 98.2
C-H: FC(F)(F)C1C[CH]CN1 + hydrogen atom ([H]); 97.9
N-H: FC(F)(F)C1CCC[N]1 + hydrogen atom ([H]); 94.3
C-C: F[C](F)F + [CH]1CCCN1; 92.9
C-H: FC(F)(F)C1CC[CH]N1 + hydrogen atom ([H]); 92.0
C-H: FC(F)(F)[C]1CCCN1 + hydrogen atom ([H]); 90.1